# Geometry (computed, isolated molecules, Å, at the energy minimum)

## CC[C@@H](C)[C@@]1(NC(C)=O)COCCC[C@@H]1CO, C13H25NO3

42
CC[C@@H](C)[C@@]1(NC(C)=O)COCCC[C@@H]1CO C13H25NO3
O 1.9998 1.2393 -1.5404
H 0.5412 -1.4759 1.8611
C 0.9947 0.3647 -2.0665
H 1.8141 2.1493 3.5499
H -0.5499 2.3367 -0.5044
H 1.3856 -0.1428 -2.9532
H 2.3251 -1.2196 0.2459
C 0.4982 1.2902 2.1215
H -2.4797 -1.4949 -0.3650
H 1.4563 1.2174 0.3323
C -2.4255 -0.5078 -0.8209
C -0.3109 -1.4181 1.1801
H 0.1166 0.9364 -2.3598
H -1.6189 1.7541 -1.7697
H 2.5389 -3.6005 -0.5931
H 2.2732 2.5364 1.8776
H 1.2273 -3.3790 1.4091
H -2.6665 3.6637 -0.6088
H 2.2230 1.8865 -2.2103
H -2.0995 -0.6330 -1.8551
C -1.4996 1.8308 -0.6862
H -0.0573 -1.3623 -1.5531
C -1.4957 0.4295 -0.0547
H -1.1987 -1.2447 1.7816
C 0.6918 -3.4470 0.4553
H 1.1496 -3.3232 -1.6334
H -1.9079 0.5560 0.9491
H 0.3639 -4.4781 0.3270
C -0.1018 -0.2086 0.2195
H -3.4323 -0.0905 -0.8474
O -0.4865 -2.6639 0.5267
H 2.6622 -1.3414 -1.4584
H -2.4994 2.8383 0.9441
C -2.6306 2.6870 -0.1274
O -0.4219 0.9179 2.8365
H -3.5979 2.2069 -0.2782
C 1.8969 -1.5398 -0.7065
N 0.7616 0.7623 0.9029
H 0.8710 3.3168 2.6365
C 1.6070 -3.0367 -0.6829
C 1.4377 2.3907 2.5590
C 0.6446 -0.7027 -1.0403

Rotational constants (GHz): 0.555, 0.375, 0.366

## CC[C@@H](C)[C@@]1(OC)N[C@H]2S[C@]2(C(C)=O)[C@@H](N)CO1, C12H22N2O3S

40
CC[C@@H](C)[C@@]1(OC)N[C@H]2S[C@]2(C(C)=O)[C@@H](N)CO1 C12H22N2O3S
C -1.5864 -2.2613 -0.3681
O -0.8485 2.2390 -0.7585
H 2.9533 -1.5744 0.3146
S 0.2653 -2.3634 -2.7340
H -2.6806 -3.6532 0.6373
C -0.4893 0.9410 -0.4077
C 1.6545 1.8579 0.5489
H 3.5899 2.3008 1.4085
H 2.1123 1.4646 -0.3585
C -0.2402 -2.0162 -1.0111
H 0.1729 1.5995 2.9252
H 2.9113 0.7616 1.9331
H -1.3448 1.1331 2.1662
C 2.6657 1.7961 1.6867
N -1.7270 -3.5170 0.3335
H 2.2907 2.2732 2.5907
H -1.6862 1.7620 -2.6136
H -2.8023 -1.0260 0.9315
H -1.3874 -0.7369 -2.2917
H 0.6951 0.0457 1.1114
C -1.8873 2.3585 -1.7203
N 0.2809 0.3363 -1.5473
H -2.8437 2.0555 -1.3021
H -1.9165 3.4078 -1.9958
C 2.3485 -1.7939 -0.5619
H 0.3195 1.0169 -2.2940
H 2.3540 -0.9641 -1.2605
C -0.3674 -0.8645 -1.9486
C 0.3846 1.0576 0.8438
H -2.3342 -2.2383 -1.1622
H 1.3801 2.8946 0.3472
O 0.7849 -2.5174 1.0525
H -0.6335 2.7015 1.8031
C -1.7904 -1.0040 0.5272
H 2.7590 -2.6680 -1.0661
H -1.0886 -1.0407 1.3588
O -1.7083 0.2423 -0.1754
C 0.9587 -2.1172 -0.0838
H -1.1144 -3.5450 1.1368
C -0.4044 1.6561 2.0044

Rotational constants (GHz): 0.515, 0.340, 0.307